**Isomers (calculated, gas phase, 298.15 K)**

C13H15Br (±0.01 eV):

isomer	ΔH relative to the lowest isomer listed (eV)
C=C[C@H](Br)C[C@@H](C=C)c1ccccc1	0.015
C=C[C@H](Br)C[C@H](C=C)c1ccccc1	0.000

C6H8N4O3 (±0.02 eV):

isomer	ΔH relative to the lowest isomer listed (eV)
Cc1nc(C(=O)CNO)nn1C=O	1.621
CC(=O)NCOC(=O)n1nccn1	0.000

C7H7Br (±0.016 eV):

isomer	ΔH relative to the lowest isomer listed (eV)
C#CCCC=C=CBr	3.610
CC#CCC=C=CBr	3.516
CC#C/C=C\C=C/Br	2.609
Cc1cccc(Br)c1	0.000

C14H22ClN3O2S (±0.013 eV):

isomer	ΔH relative to the lowest isomer listed (eV)
Cc1cccc([C@H](C)[C@H]2[C@@H](Cl)CC[C@H]2S(N)(=O)=O)c1NN	0.246
Cc1cccc([C@H](C)[C@@H]2[C@H](Cl)CC[C@H]2S(N)(=O)=O)c1NN	0.146
Cc1cccc([C@H](C)[C@H]2[C@@H](Cl)CC[C@@H]2S(N)(=O)=O)c1NN	0.100
Cc1cccc([C@H](C)[C@@H]2[C@@H](Cl)CC[C@H]2S(N)(=O)=O)c1NN	0.000

C15H16N2O5 (±0.04 eV):

isomer	ΔH relative to the lowest isomer listed (eV)
CC(=O)c1ccc2ccc(OCC[C@H](CO)[N+](=O)[O-])nc2c1	2.313
COC(=O)[C@]1(Oc2ccncn2)CCCOCc2ccoc21	1.475
COC(=O)[C@H]1[C@@H](C(C)=O)C[C@@H]1C(=O)c1cnc(C(C)=O)nc1	0.872
COC(=O)N(C(C)=O)[C@](O)(Oc1ccc[nH]1)c1ccccc1	0.000

C14H14N2O2 (±0.03 eV):

isomer	ΔH relative to the lowest isomer listed (eV)
CN(C)c1cccc(-c2ccc([N+](=O)[O-])cc2)c1	3.506
Nc1ccc(C/C(=N/O)Oc2ccccc2)cc1	2.313
Nc1ccc(CC(=O)[C@H](O)c2ccncc2)cc1	0.747
COc1cccc(NC(=O)Nc2ccccc2)c1	0.366
Nc1ccc([C@H](Nc2ccccc2)C(=O)O)cc1	0.000

C8H13NO2 (±0.009 eV):

isomer	ΔH relative to the lowest isomer listed (eV)
CC[C@H](C=O)/C=C/NC(C)=O	0.139
CC[C@H](C=O)/C=C\NC(C)=O	0.000

C15H20O3S (±0.04 eV):

isomer	ΔH relative to the lowest isomer listed (eV)
CS(=O)(=O)c1ccc(OC[C@H]2CC[C@@H]3C[C@@H]3C2)cc1	0.442
CC(=O)[C@H]1CCCC[C@@H]2CSC[C@]21Oc1ccoc1	0.342
C=C[C@H]1CCCc2c(O[C@@H](C)S(C)(=O)=O)cccc21	0.000